Effects of one substituent, calculated (gas phase, 298.15 K, from a machine-learned potential, ±0.5 kcal/mol)

Bond dissociation enthalpy

| substituent | molecule | product | bond dissociation enthalpy (kcal/mol) |
| --- | --- | --- | --- |
| carboxy | O=C(O)C1=NNCC1 | O=C(O)C1=N[N]CC1 + [H] | 87.6 |
| aminomethyl | NCC1=NNCC1 | NCC1=N[N]CC1 + [H] | 86.3 |
| 4-fluorophenyl | Fc1ccc(C2=NNCC2)cc1 | Fc1ccc(C2=N[N]CC2)cc1 + [H] | 82.8 |
| chloromethyl | ClCC1=NNCC1 | ClCC1=N[N]CC1 + [H] | 87.0 |
| cyclobutyl | C1CC(C2=NNCC2)C1 | C1CC(C2=N[N]CC2)C1 + [H] | 85.7 |
| phenoxy | c1ccc(OC2=NNCC2)cc1 | c1ccc(OC2=N[N]CC2)cc1 + [H] | 84.0 |
| silyl | [SiH3]C1=NNCC1 | [SiH3]C1=N[N]CC1 + [H] | 87.1 |
| fluoro | FC1=NNCC1 | FC1=N[N]CC1 + [H] | 85.9 |
| methylsulfinyl | CS(=O)C1=NNCC1 | CS(=O)C1=N[N]CC1 + [H] | 87.0 |
| mercapto | SC1=NNCC1 | SC1=N[N]CC1 + [H] | 83.4 |
| cyclopropyl | C1CC(C2CC2)=NN1 | C1CC(C2CC2)=N[N]1 + [H] | 83.9 |
| acetoxy | CC(=O)OC1=NNCC1 | CC(=O)OC1=N[N]CC1 + [H] | 86.0 |
| H | C1=NNCC1 | C1=N[N]CC1 + [H] | 86.8 |
| ethynyl | C#CC1=NNCC1 | C#CC1=N[N]CC1 + [H] | 84.0 |
| methoxycarbonyl | COC(=O)C1=NNCC1 | COC(=O)C1=N[N]CC1 + [H] | 87.4 |
| 4-aminophenyl | Nc1ccc(C2=NNCC2)cc1 | Nc1ccc(C2=N[N]CC2)cc1 + [H] | 81.7 |
| cyano | N#CC1=NNCC1 | N#CC1=N[N]CC1 + [H] | 86.8 |
| 4-methoxyphenyl | COc1ccc(C2=NNCC2)cc1 | COc1ccc(C2=N[N]CC2)cc1 + [H] | 82.2 |
| 2-hydroxyethyl | OCCC1=NNCC1 | OCCC1=N[N]CC1 + [H] | 85.9 |
| 2-thienyl | c1csc(C2=NNCC2)c1 | c1csc(C2=N[N]CC2)c1 + [H] | 81.7 |
| 4-pyridyl | c1cc(C2=NNCC2)ccn1 | c1cc(C2=N[N]CC2)ccn1 + [H] | 83.8 |
| trimethylsilyl | C[Si](C)(C)C1=NNCC1 | C[Si](C)(C)C1=N[N]CC1 + [H] | 86.7 |
| dimethylamino | CN(C)C1=NNCC1 | CN(C)C1=N[N]CC1 + [H] | 80.6 |
| vinyl | C=CC1=NNCC1 | C=CC1=N[N]CC1 + [H] | 82.5 |
| 4-(trifluoromethyl)phenyl | FC(F)(F)c1ccc(C2=NNCC2)cc1 | FC(F)(F)c1ccc(C2=N[N]CC2)cc1 + [H] | 83.4 |
| trifluoromethyl | FC(F)(F)C1=NNCC1 | FC(F)(F)C1=N[N]CC1 + [H] | 89.1 |
| phenyl | c1ccc(C2=NNCC2)cc1 | c1ccc(C2=N[N]CC2)cc1 + [H] | 82.7 |
| acetamido | CC(=O)NC1=NNCC1 | CC(=O)NC1=N[N]CC1 + [H] | 82.5 |
| 4-cyanophenyl | N#Cc1ccc(C2=NNCC2)cc1 | N#Cc1ccc(C2=N[N]CC2)cc1 + [H] | 83.3 |
| nitro | O=[N+]([O-])C1=NNCC1 | O=[N+]([O-])C1=N[N]CC1 + [H] | 89.0 |
| hydroxymethyl | OCC1=NNCC1 | OCC1=N[N]CC1 + [H] | 86.5 |
| oxiranyl | C1CC(C2CO2)=NN1 | C1CC(C2CO2)=N[N]1 + [H] | 84.2 |
| dihydroxyboryl | OB(O)C1=NNCC1 | OB(O)C1=N[N]CC1 + [H] | 86.6 |
| propargyl | C#CCC1=NNCC1 | C#CCC1=N[N]CC1 + [H] | 86.6 |
| benzyl | c1ccc(CC2=NNCC2)cc1 | c1ccc(CC2=N[N]CC2)cc1 + [H] | 86.0 |
| methylsulfonyl | CS(=O)(=O)C1=NNCC1 | CS(=O)(=O)C1=N[N]CC1 + [H] | 88.2 |
| difluoromethyl | FC(F)C1=NNCC1 | FC(F)C1=N[N]CC1 + [H] | 88.3 |
| bromo | BrC1=NNCC1 | BrC1=N[N]CC1 + [H] | 86.0 |
| methoxymethyl | COCC1=NNCC1 | COCC1=N[N]CC1 + [H] | 86.8 |
| chloro | ClC1=NNCC1 | ClC1=N[N]CC1 + [H] | 85.8 |

| substituent | molecule | product | bond dissociation enthalpy (kcal/mol) |
| --- | --- | --- | --- |
| trifluoromethoxy | O=C1CC(=O)N(OC(F)(F)F)C(=O)N1 | O=C1CC(=O)N(OC(F)(F)F)C(=O)[N]1 + [H] | 120.1 |
| vinyl | C=CN1C(=O)CC(=O)NC1=O | C=CN1C(=O)CC(=O)[N]C1=O + [H] | 118.6 |
| silyl | O=C1CC(=O)N([SiH3])C(=O)N1 | O=C1CC(=O)N([SiH3])C(=O)[N]1 + [H] | 119.7 |
| 4-aminophenyl | Nc1ccc(N2C(=O)CC(=O)NC2=O)cc1 | Nc1ccc(N2C(=O)CC(=O)[N]C2=O)cc1 + [H] | 118.2 |
| propynyl | CC#CN1C(=O)CC(=O)NC1=O | CC#CN1C(=O)CC(=O)[N]C1=O + [H] | 119.1 |
| oxiranyl | O=C1CC(=O)N(C2CO2)C(=O)N1 | O=C1CC(=O)N(C2CO2)C(=O)[N]1 + [H] | 119.8 |
| hydroxy | O=C1CC(=O)N(O)C(=O)N1 | O=C1CC(=O)N(O)C(=O)[N]1 + [H] | 119.2 |
| H | O=C1CC(=O)NC(=O)N1 | O=C1CC(=O)NC(=O)[N]1 + [H] | 120.6 |
| cyano | N#CN1C(=O)CC(=O)NC1=O | N#CN1C(=O)CC(=O)[N]C1=O + [H] | 120.8 |
| isopropyl | CC(C)N1C(=O)CC(=O)NC1=O | CC(C)N1C(=O)CC(=O)[N]C1=O + [H] | 119.0 |
| phenoxy | O=C1CC(=O)N(Oc2ccccc2)C(=O)N1 | O=C1CC(=O)N(Oc2ccccc2)C(=O)[N]1 + [H] | 119.2 |
| cyanomethyl | N#CCN1C(=O)CC(=O)NC1=O | N#CCN1C(=O)CC(=O)[N]C1=O + [H] | 120.4 |
| 4-cyanophenyl | N#Cc1ccc(N2C(=O)CC(=O)NC2=O)cc1 | N#Cc1ccc(N2C(=O)CC(=O)[N]C2=O)cc1 + [H] | 119.2 |
| ethynyl | C#CN1C(=O)CC(=O)NC1=O | C#CN1C(=O)CC(=O)[N]C1=O + [H] | 119.5 |
| chloromethyl | O=C1CC(=O)N(CCl)C(=O)N1 | O=C1CC(=O)N(CCl)C(=O)[N]1 + [H] | 120.1 |
| allyl | C=CCN1C(=O)CC(=O)NC1=O | C=CCN1C(=O)CC(=O)[N]C1=O + [H] | 119.2 |
| carboxy | O=C1CC(=O)N(C(=O)O)C(=O)N1 | O=C1CC(=O)N(C(=O)O)C(=O)[N]1 + [H] | 120.3 |
| nitro | O=C1CC(=O)N([N+](=O)[O-])C(=O)N1 | O=C1CC(=O)N([N+](=O)[O-])C(=O)[N]1 + [H] | 120.7 |
| bromo | O=C1CC(=O)N(Br)C(=O)N1 | O=C1CC(=O)N(Br)C(=O)[N]1 + [H] | 119.1 |
| 2-hydroxyethyl | O=C1CC(=O)N(CCO)C(=O)N1 | O=C1CC(=O)N(CCO)C(=O)[N]1 + [H] | 119.5 |
| dimethylamino | CN(C)N1C(=O)CC(=O)NC1=O | CN(C)N1C(=O)CC(=O)[N]C1=O + [H] | 118.1 |
| methoxymethyl | COCN1C(=O)CC(=O)NC1=O | COCN1C(=O)CC(=O)[N]C1=O + [H] | 119.5 |
| fluoromethyl | O=C1CC(=O)N(CF)C(=O)N1 | O=C1CC(=O)N(CF)C(=O)[N]1 + [H] | 120.1 |
| aminomethyl | NCN1C(=O)CC(=O)NC1=O | NCN1C(=O)CC(=O)[N]C1=O + [H] | 119.3 |
| methylthio | CSN1C(=O)CC(=O)NC1=O | CSN1C(=O)CC(=O)[N]C1=O + [H] | 118.7 |
| 4-fluorophenyl | O=C1CC(=O)N(c2ccc(F)cc2)C(=O)N1 | O=C1CC(=O)N(c2ccc(F)cc2)C(=O)[N]1 + [H] | 119.3 |
| cyclopropyl | O=C1CC(=O)N(C2CC2)C(=O)N1 | O=C1CC(=O)N(C2CC2)C(=O)[N]1 + [H] | 119.4 |
| 2-furyl | O=C1CC(=O)N(c2ccco2)C(=O)N1 | O=C1CC(=O)N(c2ccco2)C(=O)[N]1 + [H] | 119.4 |
| acetamido | CC(=O)NN1C(=O)CC(=O)NC1=O | CC(=O)NN1C(=O)CC(=O)[N]C1=O + [H] | 119.5 |
| dihydroxyboryl | O=C1CC(=O)N(B(O)O)C(=O)N1 | O=C1CC(=O)N(B(O)O)C(=O)[N]1 + [H] | 120.3 |
| acetyl | CC(=O)N1C(=O)CC(=O)NC1=O | CC(=O)N1C(=O)CC(=O)[N]C1=O + [H] | 120.0 |
| trimethylsilyl | C[Si](C)(C)N1C(=O)CC(=O)NC1=O | C[Si](C)(C)N1C(=O)CC(=O)[N]C1=O + [H] | 120.0 |
| amino | NN1C(=O)CC(=O)NC1=O | NN1C(=O)CC(=O)[N]C1=O + [H] | 113.8 |
| formyl | O=CN1C(=O)CC(=O)NC1=O | O=CN1C(=O)CC(=O)[N]C1=O + [H] | 120.3 |
| acetoxy | CC(=O)ON1C(=O)CC(=O)NC1=O | CC(=O)ON1C(=O)CC(=O)[N]C1=O + [H] | 119.7 |
| benzyl | O=C1CC(=O)N(Cc2ccccc2)C(=O)N1 | O=C1CC(=O)N(Cc2ccccc2)C(=O)[N]1 + [H] | 119.3 |
| 4-nitrophenyl | O=C1CC(=O)N(c2ccc([N+](=O)[O-])cc2)C(=O)N1 | O=C1CC(=O)N(c2ccc([N+](=O)[O-])cc2)C(=O)[N]1 + [H] | 119.3 |
| 4-pyridyl | O=C1CC(=O)N(c2ccncc2)C(=O)N1 | O=C1CC(=O)N(c2ccncc2)C(=O)[N]1 + [H] | 119.5 |
| propargyl | C#CCN1C(=O)CC(=O)NC1=O | C#CCN1C(=O)CC(=O)[N]C1=O + [H] | 119.7 |
| trifluoromethyl | O=C1CC(=O)N(C(F)(F)F)C(=O)N1 | O=C1CC(=O)N(C(F)(F)F)C(=O)[N]1 + [H] | 120.0 |

Deprotonation enthalpy

| substituent | molecule | product | deprotonation enthalpy (kcal/mol) |
| --- | --- | --- | --- |
| carbamoyl | CSC(C)CC(N)=O | CSC(C)[CH-]C(N)=O | 364.2 |
| methylsulfonyl | CSC(C)CS(C)(=O)=O | CSC(C)[CH-]S(C)(=O)=O | 358.8 |
| carboxy | CSC(C)CC(=O)O | CSC(C)[CH-]C(=O)O | 358.3 |
| methoxycarbonyl | COC(=O)CC(C)SC | COC(=O)[CH-]C(C)SC | 364.7 |
| acetyl | CSC(C)CC(C)=O | CSC(C)[CH-]C(C)=O | 356.5 |
| formyl | CSC(C)CC=O | CSC(C)[CH-]C=O | 353.9 |
| cyano | CSC(C)CC#N | CSC(C)[CH-]C#N | 363.5 |
| nitro | CSC(C)C[N+](=O)[O-] | CSC(C)[CH-][N+](=O)[O-] | 348.2 |